# Bond lengths and angles (calculated, gas phase, atoms numbered as in the SMILES, hydrogens last)

## C[P@](CNC(C)(C)C)[C@H]1CS[C@H](C(F)(F)F)[C@@H]1C#CC(F)(F)F

bond	length (Å)
C1-P2	1.840
P2-C3	1.849
C3-N4	1.454
N4-C5	1.477
C5-C6	1.530
C5-C7	1.523
C5-C8	1.524
P2-C9	1.860
C9-C10	1.520
C10-S11	1.823
S11-C12	1.816
C12-C13	1.522
C13-F14	1.335
C13-F15	1.338
C13-F16	1.335
C12-C17	1.545
C17-C18	1.459
C18#C19	1.203
C19-C20	1.459
C20-F21	1.332
C20-F22	1.338
C20-F23	1.334
C17-C9	1.539
C1-H24	1.091
C1-H25	1.091
C1-H26	1.087
C3-H27	1.091
C3-H28	1.099
N4-H29	1.013
C6-H30	1.092
C6-H31	1.090
C6-H32	1.090
C7-H33	1.089
C7-H34	1.092
C7-H35	1.089
C8-H36	1.090
C8-H37	1.090
C8-H38	1.090
C9-H39	1.089
C10-H40	1.086
C10-H41	1.091
C12-H42	1.089
C17-H43	1.094

angle	value (degrees)
C1-P2-C3	99.2
C1-P2-C9	101.5
C3-P2-C9	99.2
P2-C3-N4	114.3
C3-N4-C5	116.7
N4-C5-C6	112.9
N4-C5-C7	105.9
N4-C5-C8	109.2
C6-C5-C7	109.5
C6-C5-C8	110.0
C7-C5-C8	109.3
P2-C9-C10	110.2
P2-C9-C17	112.7
C10-C9-C17	104.4

## C[P@](CN[C@H]1CC[C@@H]2SCC[C@H]2C1)c1ncc(C=O)o1

bond	length (Å)
C1-P2	1.829
P2-C3	1.847
C3-N4	1.452
N4-C5	1.464
C5-C6	1.534
C6-C7	1.531
C7-C8	1.516
C8-S9	1.819
S9-C10	1.834
C10-C11	1.530
C11-C12	1.519
C12-C13	1.519
P2-C14	1.820
C14:N15	1.303
N15:C16	1.379
C16:C17	1.360
C17-C18	1.453
C18=O19	1.211
C17:O20	1.367
C13-C5	1.527
O20:C14	1.358
C12-C8	1.521
C1-H21	1.087
C1-H22	1.088
C1-H23	1.089
C3-H24	1.097
C3-H25	1.094
N4-H26	1.014
C5-H27	1.096
C6-H28	1.096
C6-H29	1.091
C7-H30	1.090
C7-H31	1.093
C8-H32	1.095
C10-H33	1.088
C10-H34	1.087
C11-H35	1.090
C11-H36	1.093
C12-H37	1.098
C13-H38	1.096
C13-H39	1.091
C16-H40	1.076
C18-H41	1.102

angle	value (degrees)
C1-P2-C3	102.8
C1-P2-C14	97.9
C3-P2-C14	98.1
P2-C3-N4	114.9
C3-N4-C5	114.3
N4-C5-C6	113.8
N4-C5-C13	108.6
C6-C5-C13	111.4
C5-C6-C7	112.8
C6-C7-C8	108.6
C7-C8-S9	115.4
C7-C8-C12	110.9
S9-C8-C12	105.0
C8-S9-C10	93.4

## C[P@](CN[C@@H]1CC[C@H]2SCC[C@@H]2C1)c1ncc(C=O)o1

bond	length (Å)
C1-P2	1.834
P2-C3	1.845
C3-N4	1.450
N4-C5	1.462
C5-C6	1.527
C6-C7	1.529
C7-C8	1.516
C8-S9	1.818
S9-C10	1.834
C10-C11	1.530
C11-C12	1.519
C12-C13	1.520
P2-C14	1.821
C14:N15	1.306
N15:C16	1.380
C16:C17	1.357
C17-C18	1.457
C18=O19	1.211
C17:O20	1.372
C13-C5	1.535
O20:C14	1.354
C12-C8	1.521
C1-H21	1.089
C1-H22	1.088
C1-H23	1.089
C3-H24	1.097
C3-H25	1.094
N4-H26	1.015
C5-H27	1.097
C6-H28	1.096
C6-H29	1.090
C7-H30	1.090
C7-H31	1.093
C8-H32	1.095
C10-H33	1.088
C10-H34	1.087
C11-H35	1.092
C11-H36	1.091
C12-H37	1.098
C13-H38	1.096
C13-H39	1.092
C16-H40	1.075
C18-H41	1.101

angle	value (degrees)
C1-P2-C3	102.2
C1-P2-C14	98.8
C3-P2-C14	97.5
P2-C3-N4	114.7
C3-N4-C5	114.4
N4-C5-C6	108.3
N4-C5-C13	114.3
C6-C5-C13	111.3
C5-C6-C7	112.9
C6-C7-C8	108.7
C7-C8-S9	115.3
C7-C8-C12	110.9
S9-C8-C12	105.0
C8-S9-C10	93.4

## C[P@](CN[C@@H]1CCC[C@H]2CCCC[C@H]2C1)c1c[nH]nn1

bond	length (Å)
C1-P2	1.833
P2-C3	1.849
C3-N4	1.457
N4-C5	1.471
C5-C6	1.536
C6-C7	1.528
C7-C8	1.527
C8-C9	1.529
C9-C10	1.534
C10-C11	1.528
C11-C12	1.525
C12-C13	1.526
C13-C14	1.528
C14-C15	1.531
P2-C16	1.814
C16:C17	1.376
C17:N18	1.350
N18:N19	1.339
N19:N20	1.302
C15-C5	1.533
N20:C16	1.371
C14-C9	1.537
C1-H21	1.088
C1-H22	1.089
C1-H23	1.089
C3-H24	1.098
C3-H25	1.094
N4-H26	1.015
C5-H27	1.094
C6-H28	1.092
C6-H29	1.091
C7-H30	1.091
C7-H31	1.094
C8-H32	1.093
C8-H33	1.093
C9-H34	1.096
C10-H35	1.092
C10-H36	1.094
C11-H37	1.091
C11-H38	1.093
C12-H39	1.091
C12-H40	1.094
C13-H41	1.093
C13-H42	1.093
C14-H43	1.097
C15-H44	1.092
C15-H45	1.096
C17-H46	1.073
N18-H47	1.004

angle	value (degrees)
C1-P2-C3	99.4
C1-P2-C16	98.8
C3-P2-C16	98.4
P2-C3-N4	109.0
C3-N4-C5	115.2
N4-C5-C6	108.1
N4-C5-C15	111.9
C6-C5-C15	115.2
C5-C6-C7	116.8
C6-C7-C8	113.2
C7-C8-C9	116.4
C8-C9-C10	110.5
C8-C9-C14	116.3
C10-C9-C14	108.9

## C[P@](CNCCl)N(NCC1CCCC1)c1cc2cncnc2cn1

bond	length (Å)
C1-P2	1.822
P2-C3	1.840
C3-N4	1.455
N4-C5	1.405
C5-Cl6	1.847
P2-N7	1.726
N7-N8	1.422
N8-C9	1.469
C9-C10	1.514
C10-C11	1.531
C11-C12	1.544
C12-C13	1.546
C13-C14	1.529
N7-C15	1.407
C15:C16	1.385
C16:C17	1.401
C17:C18	1.422
C18:N19	1.306
N19:C20	1.369
C20:N21	1.306
N21:C22	1.363
C22:C23	1.409
C23:N24	1.315
C14-C10	1.527
N24:C15	1.355
C22:C17	1.406
C1-H25	1.088
C1-H26	1.091
C1-H27	1.088
C3-H28	1.092
C3-H29	1.097
N4-H30	1.011
C5-H31	1.084
C5-H32	1.083
N8-H33	1.016
C9-H34	1.095
C9-H35	1.093
C10-H36	1.095
C11-H37	1.089
C11-H38	1.093
C12-H39	1.089
C12-H40	1.089
C13-H41	1.089
C13-H42	1.091
C14-H43	1.088
C14-H44	1.095
C16-H45	1.080
C18-H46	1.085
C20-H47	1.081
C23-H48	1.083

angle	value (degrees)
C1-P2-C3	97.8
C1-P2-N7	101.8
C3-P2-N7	100.8
P2-C3-N4	109.5
C3-N4-C5	115.6
N4-C5-Cl6	114.5
P2-N7-N8	117.7
P2-N7-C15	117.8
N8-N7-C15	116.4
N7-N8-C9	110.6
N8-C9-C10	112.6
C9-C10-C11	112.9
C9-C10-C14	115.0
C11-C10-C14	102.2